Computed reaction enthalpies from bond strengths (gas phase, 298.15 K, bond dissociation enthalpies in kJ/mol, ±2 kJ/mol)

FC(F)(F)COCC1CC1 + OO -> OC(F)(F)F + OCOCC1CC1: ΔH -283 kJ/mol
  broken: C-C in FC(F)(F)COCC1CC1 396, O-O in OO 210
  formed: C-O in OC(F)(F)F 480, C-O in OCOCC1CC1 409

FC(F)(F)COCCc1ccccc1 + Cl -> ClCc1ccccc1 + COCC(F)(F)F: ΔH 42 kJ/mol
  broken: C-C in FC(F)(F)COCCc1ccccc1 319, Cl-H in Cl 431
  formed: C-Cl in ClCc1ccccc1 300, C-H in COCC(F)(F)F 408

FC(F)(F)COCCl + O -> OOCC(F)(F)F + CCl: ΔH 255 kJ/mol
  broken: O-C in FC(F)(F)COCCl 360, O-H in O 496
  formed: O-O in OOCC(F)(F)F 186, C-H in CCl 415

FCOCBr + C -> CF + COCBr: ΔH 51 kJ/mol
  broken: F-C in FCOCBr 486, C-H in C 438
  formed: F-C in CF 461, C-H in COCBr 412